Conformers, computed (gas phase, atoms numbered as in the SMILES, hydrogens last, from a machine-learned potential, ±0.4 kJ/mol):

C(=N/C1CCCCC1)/[C@@H]1CCCCCO1

| conformer | shape | ΔE (kJ/mol) |
| --- | --- | --- |
| 1 | C1-N2-C3-C4 128°; N2-C1-C9-C10 -85°; N2 on C3 equatorial | 0.00 |
| 2 | C1-N2-C3-C4 108°; N2-C1-C9-C10 78°; N2 on C3 equatorial | 7.52 |
| 3 | C1-N2-C3-C4 98°; N2-C1-C9-C10 102°; N2 on C3 equatorial | 8.36 |
| 4 | C1-N2-C3-C4 143°; N2-C1-C9-C10 144°; N2 on C3 equatorial | 11.53 |
| 5 | C1-N2-C3-C4 131°; N2-C1-C9-C10 -175°; N2 on C3 axial | 17.67 |

C(=N\C1CCCCC1)/[C@@H]1CCCCCO1

| conformer | shape | ΔE (kJ/mol) |
| --- | --- | --- |
| 1 | C1-N2-C3-C4 -114°; N2-C1-C9-C10 -83°; N2 on C3 equatorial | 0.00 |
| 2 | C1-N2-C3-C4 -124°; N2-C1-C9-C10 -40°; N2 on C3 equatorial | 0.28 |
| 3 | C1-N2-C3-C4 -118°; N2-C1-C9-C10 -96°; N2 on C3 equatorial | 6.16 |
| 4 | C1-N2-C3-C4 121°; N2-C1-C9-C10 -60°; N2 on C3 equatorial | 9.18 |
| 5 | C1-N2-C3-C4 60°; N2-C1-C9-C10 -105°; N2 on C3 equatorial | 11.80 |

CC(=O)N[C@@]12CCCS[C@@H]1CCC2

| conformer | shape | ΔE (kJ/mol) |
| --- | --- | --- |
| 1 | C1-C2-N4-C5 -173°; C2-N4-C5-C6 65°; N4 on C5 axial; C13 on C5 equatorial; C11 on C10 axial | 0.00 |
| 2 | C1-C2-N4-C5 178°; C2-N4-C5-C6 -64°; N4 on C5 equatorial; C13 on C5 axial; C11 on C10 equatorial | 7.49 |
| 3 | C1-C2-N4-C5 173°; C2-N4-C5-C6 -180°; N4 on C5 axial; C13 on C5 equatorial; C11 on C10 axial | 8.97 |
| 4 | C1-C2-N4-C5 -179°; C2-N4-C5-C6 64°; N4 on C5 equatorial; C13 on C5 axial; C11 on C10 equatorial | 11.68 |
| 5 | C1-C2-N4-C5 -175°; C2-N4-C5-C6 -180° | 18.64 |

CC(=O)N[C@@]12CCCS[C@H]1CCC2

| conformer | shape | ΔE (kJ/mol) |
| --- | --- | --- |
| 1 | C1-C2-N4-C5 -171°; C2-N4-C5-C6 62°; N4 on C5 axial; C13 on C5 equatorial; C11 on C10 equatorial | 0.00 |
| 2 | C1-C2-N4-C5 -172°; C2-N4-C5-C6 63°; N4 on C5 axial; C13 on C5 equatorial; C11 on C10 equatorial | 0.79 |
| 3 | C1-C2-N4-C5 17°; C2-N4-C5-C6 65°; N4 on C5 axial; C13 on C5 equatorial; C11 on C10 equatorial | 22.27 |
| 4 | C1-C2-N4-C5 11°; C2-N4-C5-C6 56°; N4 on C5 axial; C13 on C5 equatorial; C11 on C10 equatorial | 24.27 |